Computed electron affinities of radicals (gas phase, 298.15 K, from a machine-learned potential, ±2 kJ/mol):

radical: anion; electron affinity (kJ/mol)
- [O]CN1CCN([N+](=O)[O-])CC1: O=[N+]([O-])N1CCN(C[O-])CC1; 250.9
- O=[N+]([O-])N1CCN([S])CC1: O=[N+]([O-])N1CCN([S-])CC1; 181.6
- [O]CN1CCN(Br)CC1: [O-]CN1CCN(Br)CC1; 228.7
- [O]CN1CCN(C(F)(F)F)CC1: [O-]CN1CCN(C(F)(F)F)CC1; 232.4
- [O]CN1CCN(C2CC2)CC1: [O-]CN1CCN(C2CC2)CC1; 208.7